**Computed enthalpies of isomers (isolated molecules, 298.15 K)**

C11H20F2N2O3S (±0.04 eV)

isomer: relative enthalpy (eV)
NS(=O)(=O)[C@@H]1COC[C@@H](C(F)F)C[C@H]2CCNC[C@@H]21: 0.182
CS(=O)(=O)[C@@]12CCC[C@]1(CN)[C@@H](C(F)F)NC[C@@H]2O: 0.000

C7H13N4OP (±0.02 eV)

C[P@@](CNO)c1ncccc1NN: 3.603
COc1cc(NNP(C)C)ncn1: 1.371
CC(=O)NC[P@@](C)c1cnc(N)[nH]1: 0.000

C4H7ClO2S (±0.016 eV)

COCC(=O)SCCl: 1.211
OCC(=S)OCCCl: 1.146
O=C(CCl)C[C@@H](O)S: 0.791
O=C(CS)[C@@H](O)CCl: 0.745
O=C(CCCl)[C@@H](O)S: 0.698
CS[C@@H](Cl)CC(=O)O: 0.000

C7H7N3 (±0.02 eV)

CC#C[C@@](N)(C#N)CC#N: 3.014
C#Cc1nccnc1NC: 2.596
C#Cc1cnc(CN)nc1: 2.566
N#Cc1c[nH]c(C2CC2)n1: 1.615
N#CCCc1cnccn1: 1.174
N#Cc1cncc(CN)c1: 1.149
N#Cc1cnccc1CN: 1.107
N#Cc1cccc(CN)n1: 1.095
CCc1ccnc(C#N)n1: 1.076
N#Cc1ccc(CN)nc1: 1.051
Nc1ccc2cn[nH]c2c1: 0.850
Nc1nc2ccccc2[nH]1: 0.000

C9H15NO2 (±0.01 eV)

CC(C)C/C=C\C(=O)CC(N)=O: 0.111
CC(C)C/C=C/C(=O)CC(N)=O: 0.000

C7H7NO4 (±0.01 eV)

C=C[C@@H]1C(=O)NC(=O)[C@@H]1C(=O)O: 0.103
C=C[C@@H]1C(=O)NC(=O)[C@H]1C(=O)O: 0.000